## Snake of single atoms of N, N12, computed

Start (Å):
N 0.09 0.00 -0.04
N 0.58 1.01 0.00
N 1.66 1.70 0.13
N 2.54 0.86 0.07
N 3.33 -0.14 -0.01
N 4.09 -1.17 -0.09
N 5.07 -1.76 -0.03
N 5.88 -0.75 0.05
N 6.61 0.35 -0.01
N 7.33 1.25 -0.02
N 8.54 1.63 -0.04
N 9.37 0.75 -0.01

Relaxed: N6 and 3 N2 (nitrogen)
Energy released: 527 kcal/mol, ±2%

Heated to 2200 K, 1.5 ps at each temperature: 6 N2 (nitrogen)